**Electron affinities of radicals (calculated, isolated molecules, 298.15 K, ±2 kJ/mol)**

radical: anion, electron affinity (kJ/mol)
COC(=O)[C](O)C(=O)OCC(C)(C)C: COC(=O)[C-](O)C(=O)OCC(C)(C)C, 204.9
CS(=O)(=O)[C](N)C(=O)OCF: CS(=O)(=O)[C-](N)C(=O)OCF, 227.6
[CH2]S(=O)(=O)C(N)C(=O)OCF: [CH2-]S(=O)(=O)C(N)C(=O)OCF, 270.8
COC(=O)C([O])C(=O)OCC(C)(C)C: COC(=O)C([O-])C(=O)OCC(C)(C)C, 271.6